Acidities (computed, isolated molecules, 298.15 K, from a machine-learned potential, ±3 kJ/mol)

**CC(=O)Nc1ccc2ccc([N+](=O)[O-])cc2n1**

ion formed: atom | deprotonation enthalpy (kJ/mol)
CC(=O)[N-]c1ccc2ccc([N+](=O)[O-])cc2n1: N | 1418
[CH2-]C(=O)Nc1ccc2ccc([N+](=O)[O-])cc2n1: C | 1478

**C#CCS(=O)(=O)NCCc1ccccc1**

C#CCS(=O)(=O)[N-]CCc1ccccc1: N | 1430
C#C[CH-]S(=O)(=O)NCCc1ccccc1: C | 1460
[C-]#CCS(=O)(=O)NCCc1ccccc1: C | 1501

**CC(=O)Oc1cc(CO)nc(C(C)(C)C)n1**

[CH2-]C(=O)Oc1cc(CO)nc(C(C)(C)C)n1: C | 1462
CC(=O)Oc1cc(C[O-])nc(C(C)(C)C)n1: O | 1511